**Bonds broken and formed (calculated, isolated molecules, 298.15 K, bond dissociation enthalpies in kJ/mol, ±2 kJ/mol)**

OCCC(Cl)c1ccc(C(F)(F)F)cc1 + hydrogen chloride (Cl) → OCCC(Cl)c1ccc(C(F)(F)F)c(Cl)c1 + hydrogen ([H][H]): ΔH 75.4 kJ/mol
  broken: C-H in OCCC(Cl)c1ccc(C(F)(F)F)cc1 477.6, Cl-H in hydrogen chloride (Cl) 431.1
  formed: C-Cl in OCCC(Cl)c1ccc(C(F)(F)F)c(Cl)c1 397.9, H-H in hydrogen ([H][H]) 435.4

CC(C)(C)CNC(=O)C(N)c1ccccc1 + water (O) → CC(C)(C)CNC(=O)O + aminomethylbenzene (NCc1ccccc1): ΔH 3.4 kJ/mol
  broken: C-C in CC(C)(C)CNC(=O)C(N)c1ccccc1 299.5, O-H in water (O) 496.4
  formed: C-O in CC(C)(C)CNC(=O)O 456.9, C-H in aminomethylbenzene (NCc1ccccc1) 335.6

CC(=O)c1cc(Cl)n[nH]1 + hydrogen peroxide (OO) → acetic acid (CC(=O)O) + Oc1cc(Cl)n[nH]1: ΔH -287.5 kJ/mol
  broken: C-C in CC(=O)c1cc(Cl)n[nH]1 446.0, O-O in hydrogen peroxide (OO) 209.5
  formed: C-O in acetic acid (CC(=O)O) 457.5, C-O in Oc1cc(Cl)n[nH]1 485.5

CN(CBr)C(=O)CB(O)O + methane (C) → CB(O)O + CC(=O)N(C)CBr: ΔH 28.0 kJ/mol
  broken: B-C in CN(CBr)C(=O)CB(O)O 445.3, C-H in methane (C) 438.0
  formed: B-C in CB(O)O 440.7, C-H in CC(=O)N(C)CBr 414.6

O=C(OCC(F)(F)F)C(O)[N+](=O)[O-] + water (O) → OC(F)(F)F + COC(=O)C(O)[N+](=O)[O-]: ΔH -5.7 kJ/mol
  broken: C-C in O=C(OCC(F)(F)F)C(O)[N+](=O)[O-] 399.4, O-H in water (O) 496.4
  formed: C-O in OC(F)(F)F 479.6, C-H in COC(=O)C(O)[N+](=O)[O-] 421.9

CCCC(=O)CO + chloromethane (CCl) → methane (C) + O=C(CO)CCCCl: ΔH -22.1 kJ/mol
  broken: H-C in CCCC(=O)CO 426.1, C-Cl in chloromethane (CCl) 349.7
  formed: H-C in methane (C) 438.0, C-Cl in O=C(CO)CCCCl 359.9